Geometry, computed (isolated molecules, Å, at the energy minimum)

21
C7H11NO2
O -1.03 -3.17 1.05
N -1.01 -1.51 -0.50
O 0.99 3.43 -0.40
C 0.51 0.35 -0.39
H 1.94 0.59 1.17
C -1.49 -2.68 0.03
H -2.48 -4.38 -0.78
H 0.39 -1.25 1.00
H -3.55 -3.13 -0.16
C 1.60 1.13 0.28
H 1.85 4.52 1.21
H 0.10 0.78 -1.30
C 2.02 3.66 0.58
H -2.76 -2.90 -1.73
H 0.33 2.54 1.39
H 3.03 3.53 0.21
H 2.45 1.24 -0.39
C 1.14 2.50 0.68
C -2.64 -3.30 -0.72
H -1.42 -1.16 -1.34
C 0.02 -0.79 0.10

Structure: CC(=O)N/C=C/C[C@H]1CO1

21
C7H11NO2
H -0.05 -0.56 0.59
H 0.24 1.17 -2.66
C -1.66 -1.77 0.13
H 2.72 1.84 0.57
C 0.37 0.62 -1.74
H -1.15 -1.71 2.23
H -0.92 -3.27 1.44
H -1.54 -0.27 -1.94
O -2.52 -2.06 -0.67
C 1.73 1.55 0.24
C -1.57 -2.40 1.50
C -0.64 -0.15 -1.34
H 2.41 1.22 -1.73
H -2.56 -2.72 1.80
C 0.60 2.33 0.74
H 0.79 3.17 1.39
H 2.10 -0.24 -0.82
H -0.31 2.34 0.16
N -0.66 -0.88 -0.15
C 1.70 0.75 -1.05
O 0.92 1.05 1.31

Structure: CC(=O)N/C=C\C[C@H]1CO1

42
C12H18N6O5S
H -3.90 3.76 1.53
C -0.77 0.40 2.37
C -0.12 -2.55 0.70
H -3.99 3.12 3.20
H 1.45 -0.67 -6.79
H -0.01 -2.61 1.78
H -2.74 0.50 3.25
O 2.18 -1.20 -4.99
H 5.04 -1.57 -2.70
H 1.17 1.19 2.96
H -1.74 2.61 4.11
O 2.10 -3.39 0.74
H -1.02 -1.29 -0.66
H 0.50 -1.94 -5.96
C -3.33 3.36 2.36
C 1.90 -1.59 -3.74
C 1.04 -1.01 -5.84
O -0.54 1.06 -0.21
N 0.68 -1.79 -3.34
N -2.15 4.20 2.76
H -0.07 1.18 4.23
H -0.64 -0.57 2.85
H 4.39 -1.15 -4.26
N -0.81 -1.32 0.34
C 1.28 -2.78 0.12
H -2.31 4.82 3.55
C 0.12 1.39 3.17
C -1.48 2.95 3.10
N 4.27 -1.55 -3.35
C -2.28 0.76 2.29
O -0.10 2.78 2.93
N 2.84 -2.14 -1.63
H 0.38 -0.26 -5.42
H -2.76 0.17 1.52
C 1.55 -2.31 -1.29
N 0.49 -2.16 -2.05
C -2.31 2.25 2.06
H -0.75 -3.38 0.38
S -0.08 0.10 0.74
H -1.86 2.48 1.10
C 3.03 -1.76 -2.87
O 1.33 -0.12 0.93

Structure: COc1nnc(C(=O)CNS(=O)(=O)[C@H]2CO[C@H]3NC[C@@H]3C2)nc1N